Enthalpies of isomers (computed, gas phase, 298.15 K)

C10H12OS (±0.2 kcal/mol):

isomer: relative enthalpy (kcal/mol)
C(=C/C1CC1)/OCc1cccs1: 0.1
C(=C\C1CC1)/OCc1cccs1: 0.0

C6H9ClO2 (±0.19 kcal/mol):

CC(=O)[C@@H]1C[C@@H](Cl)CO1: 1.0
CC(=O)[C@@H]1C[C@H](Cl)CO1: 0.0

C10H17BClN3O3S (±0.3 kcal/mol):

CO/C(=C\[C@@](NCN)(B(O)O)[C@H](C)Cl)c1cscn1: 0.0
CO/C(=C/[C@@](NCN)(B(O)O)[C@@H](C)Cl)c1cscn1: 1.3
CO/C(=C\[C@@](NCN)(B(O)O)[C@@H](C)Cl)c1cscn1: 2.5

C9H9N3S (±0.6 kcal/mol):

CSCc1nnnc2ccccc12: 36.7
NCc1nccc2c(S)ccnc12: 0.0